Geometry (calculated, gas phase, Å, at the energy minimum):

44
C16H24N4
H -0.7897 -0.9128 -0.2358
H 1.2317 0.1866 -1.2867
N -0.2831 3.0517 -1.6760
C -1.6541 -0.3728 1.6133
H 0.2275 1.4809 -3.0003
H -2.4394 0.2591 2.0141
C -4.0411 2.0266 0.3590
H -2.2777 1.4802 -2.6254
H -4.7312 1.1983 0.2524
C -2.7659 1.9174 -0.0161
C -1.1154 -0.0000 0.2689
H 2.7384 2.0104 -1.4091
H -2.1009 2.7670 0.0825
N 0.6542 -2.3403 1.0245
H 2.1010 -4.0840 -0.6611
H -3.0055 -0.0414 -0.7442
C 0.7806 1.1257 -0.9602
H -0.4013 -3.7193 3.6545
C 0.1196 0.8969 0.3957
H 3.1094 -1.8381 -0.1828
C 3.5668 -2.7543 0.1866
H -0.1622 1.8561 0.8364
H -1.7204 -1.5554 3.3365
C 1.8117 2.2717 -0.9014
C -1.2449 -1.3978 2.3757
C 1.4083 -3.4568 1.2290
H 0.8390 0.4249 1.0664
C -2.1840 0.6708 -0.6174
H 1.5569 3.5996 -2.6002
N 1.0855 -4.1479 2.3104
C -0.1956 -2.3460 2.0440
H -1.4307 -0.0488 -2.4859
H 2.0603 2.5070 0.1328
H 1.2243 4.3950 -1.0554
C 1.1221 3.4597 -1.6026
H -0.7864 3.5734 -2.3823
C -1.5731 0.9223 -2.0035
H 2.9616 -4.7697 0.7106
H 4.3534 -3.0526 -0.5044
C -0.2231 1.6267 -2.0040
H 4.0232 -2.5379 1.1516
N 0.0618 -3.4225 2.8151
C 2.5188 -3.8550 0.3206
H -4.4303 2.9455 0.7744
SMILES: C=C[C@H]1C[C@H]2NCC[C@H]2C[C@H]1/C=C\c1nc(CC)n[nH]1

44
C16H24N4
H 4.2150 2.0905 -0.9154
H -5.5662 -1.6342 -3.7820
H 4.8468 -0.7013 -1.7755
C -0.0512 0.4752 4.3725
C 4.7135 -0.0419 -0.9201
C 1.6558 1.9884 0.0887
C 2.5352 0.8474 -0.3830
H -3.7558 -3.2935 -1.9450
H 1.5353 -1.2360 1.1515
H 2.2722 2.7135 0.6297
H 3.6123 -1.5905 -0.1639
H 0.0499 2.3138 1.4901
H -2.1196 1.9183 0.6704
H 3.5359 1.2340 -2.2961
H 0.5870 1.2252 4.8226
C -3.9591 -2.4203 -2.5674
H 2.5632 -0.9831 2.5579
H 1.7929 1.3363 2.7781
H -5.4761 -3.3983 -3.7447
H -6.1113 -2.5046 -2.3595
N -4.6774 -0.3332 -1.4486
N -2.4986 -0.8932 -1.2264
N -4.0123 0.5762 -0.6975
H 1.1910 2.5160 -0.7464
H -4.4949 1.3748 -0.3286
C -5.3622 -2.4951 -3.1483
H 1.9197 0.1128 -0.9156
C 2.1103 -0.4829 1.7013
H -0.8279 0.0483 4.9904
C 3.1611 0.1202 0.7999
C 1.1800 0.6370 2.1992
H -0.5360 -0.6609 2.6860
C 3.7630 1.1496 -1.2347
H 3.7317 0.8581 1.3813
C 0.5589 1.4587 1.0368
H -3.2116 -2.4369 -3.3617
C -0.4665 0.6730 0.2793
C -3.7219 -1.2008 -1.7431
N 4.1275 -0.8013 0.2099
C -1.7522 1.0241 0.1793
H -0.1609 -0.2362 -0.2266
C 0.1209 0.0934 3.1079
C -2.7156 0.2363 -0.5714
H 5.6983 0.3229 -0.6314
SMILES: C=C[C@H]1C[C@H]2NCC[C@@H]2C[C@H]1/C=C/c1nc(CC)n[nH]1

44
C16H24N4
N 2.7331 2.1535 -3.5751
H 3.7503 0.6477 -4.7179
H -4.0666 -3.4890 4.4138
H 3.2593 -0.8040 -2.9744
C -2.8849 -4.7183 3.0767
H -4.3809 -3.2151 2.7028
H 0.0987 2.9497 -2.8213
H -2.1273 -4.9583 3.8217
C -2.4716 2.4851 -0.5989
H 1.1606 0.7379 -3.3084
H 2.3169 -0.5688 -0.0585
C -0.2463 -0.0543 0.7072
C 2.5729 0.8034 -1.7178
H 0.1625 0.8015 2.5861
H 3.0478 1.5857 -1.1154
C -0.1819 1.6171 -1.1475
C -3.5973 -3.4166 3.4341
H -0.7099 3.2586 0.2191
H 4.5657 -0.0480 -2.0678
N -1.4848 -0.6746 4.1147
H -2.3938 -4.6280 2.1096
C -2.6603 -2.2603 3.4534
C 3.8145 1.1579 -3.7536
N -2.3708 -1.5962 4.5619
H 1.1621 1.5180 0.5287
C 1.7180 -0.0619 -0.8175
H -2.9406 1.7592 -1.2508
H -1.0860 -0.0084 4.7502
H 2.3636 2.4592 -4.4642
H -0.8250 -0.8152 0.1913
C 0.7208 2.4321 -2.0884
C -0.3859 0.0481 2.0316
C 1.7191 1.5113 -2.7509
C 0.6491 0.8028 -0.1255
H 4.7809 1.6581 -3.7075
H 1.2632 3.1954 -1.5229
N -2.0123 -1.8162 2.3403
H 1.2252 -0.8404 -1.4098
C -1.2782 -0.8112 2.7910
C -1.1492 2.5208 -0.4473
H -0.7544 0.9040 -1.7523
C 3.6345 0.1483 -2.5955
H -3.5923 -5.5446 3.0299
H -3.1185 3.1738 -0.0752
SMILES: C=C[C@H]1C[C@H]2NCC[C@@H]2C[C@@H]1/C=C/c1nc(CC)n[nH]1

30
C16H12N2
H -5.5707 -0.3477 -2.6270
C 1.2765 -0.8746 1.5583
H 1.6419 2.4005 2.2247
C 3.3441 0.3421 1.7258
C -4.5092 -0.2887 -2.4374
C 1.9518 0.3494 1.6001
H 1.4420 -3.0086 1.5754
C -1.9139 1.2413 -0.2749
H -0.2873 2.9407 1.0491
H 3.9124 -2.9981 1.7417
H -4.6408 1.0786 -0.7950
N -3.7504 -1.0464 -3.2722
C 1.2375 1.6356 1.5710
C 3.3674 -2.0659 1.7043
C 1.9791 -2.0711 1.6071
H 0.0847 -0.9587 -2.7763
C -0.4549 -0.3532 -2.0624
C 4.0485 -0.8548 1.7669
N -2.4551 -1.0551 -3.1380
C -0.5449 1.1667 -0.1647
C -2.6027 0.4977 -1.2634
H 0.1971 -0.8854 1.4970
C -1.8694 -0.3099 -2.1600
H 1.2626 0.3402 -1.0239
H 5.1257 -0.8423 1.8533
C 0.1846 0.3640 -1.0933
C 0.1452 1.9647 0.8611
H -2.4817 1.8645 0.4052
C -3.9956 0.4911 -1.4340
H 3.8755 1.2833 1.7816
SMILES: C(=C/c1ccc2nnccc2c1)/c1ccccc1